**Reaction energies, calculated (gas phase, 298.15 K, ±0.5 to 1 kcal/mol)**

reaction: type, heat of reaction (kcal/mol)
COCCC(C)CN(C)C + C = CC(C)CN(C)C + CCOC: exchange of groups with methane, 2.2
COCCC(C)CN(C)C + ClCl = COC(Cl)CC(C)CN(C)C + Cl: chlorination of a saturated carbon, -35.9
COCCC(C)CN(C)C + ClCl = COCCC(C)CN(C)CCl + Cl: chlorination of a saturated carbon, -34.6
COCCC(C)CN(C)C + C = CCCCOC + CCN(C)C: exchange of groups with methane, 4.2
O=[N+]([O-])CS(=O)(=O)NCC1CC1 + 3 [H][H] = NCS(=O)(=O)NCC1CC1 + 2 O: reduction of the nitro group with hydrogen, -112.2
O=[N+]([O-])CS(=O)(=O)NCC1CC1 + [H][H] = CCCCNS(=O)(=O)C[N+](=O)[O-]: opening of the three-membered ring with hydrogen, -35.5
O=[N+]([O-])CS(=O)(=O)NCC1CC1 + [H][H] = CC(C)CNS(=O)(=O)C[N+](=O)[O-]: opening of the three-membered ring with hydrogen, -37.5
O=[N+]([O-])CS(=O)(=O)NCC1CC1 + ClCl = O=[N+]([O-])CS(=O)(=O)NC(Cl)C1CC1 + Cl: chlorination of a saturated carbon, -31.5
COC(=O)C=CCS(C)(=O)=O + O = COC(=O)CC(O)CS(C)(=O)=O: addition of water to the C=C bond, -12.5
COC(=O)C=CCS(C)(=O)=O + O = CO + CS(=O)(=O)CC=CC(=O)O: hydrolysis of the C(=O)-O bond, 5.4
COC(=O)C=CCS(C)(=O)=O + ClCl = COC(=O)C=CC(Cl)S(C)(=O)=O + Cl: chlorination of a saturated carbon, -23.3
COC(=O)C=CCS(C)(=O)=O + C=CC=C = COC(=O)C1CC=CCC1CS(C)(=O)=O: Diels-Alder reaction with 1,3-butadiene, -38.1
O=C(C[SiH3])N=C[SiH3] + ClCl = O=C(N=C[SiH3])C([SiH3])Cl + Cl: chlorination of a saturated carbon, -23.3
O=C(C[SiH3])N=C[SiH3] + C = CC(=O)N=C[SiH3] + C[SiH3]: exchange of groups with methane, 1.7
O=C(C[SiH3])N=C[SiH3] + [H][H] = O=C(C[SiH3])NC[SiH3]: hydrogenation of the C=N bond, -35.3
O=C(C[SiH3])N=C[SiH3] + C = CC[SiH3] + O=CN=C[SiH3]: exchange of groups with methane, 13.3
CC(C)(C)c1cccc(C(=O)OCCl)c1 + ClCl = CC(C)(C)c1cccc(C(=O)OCCl)c1Cl + Cl: chlorination of the aromatic ring, -19.1
CC(C)(C)c1cccc(C(=O)OCCl)c1 + O[N+](=O)[O-] = CC(C)(C)c1cccc(C(=O)OCCl)c1[N+](=O)[O-] + O: nitration of the aromatic ring with nitric acid, -18.5
CC(C)(C)c1cccc(C(=O)OCCl)c1 + C = CC(C)C + Cc1cccc(C(=O)OCCl)c1: exchange of groups with methane, 4.6
CC(C)(C)c1cccc(C(=O)OCCl)c1 + O = CC(C)(C)c1cccc(C(=O)O)c1 + OCCl: hydrolysis of the C(=O)-O bond, 0.8
N=C=NCCc1ccccc1 + O[N+](=O)[O-] = N=C=NCCc1ccccc1[N+](=O)[O-] + O: nitration of the aromatic ring with nitric acid, -27.4
N=C=NCCc1ccccc1 + C = CCN=C=N + Cc1ccccc1: exchange of groups with methane, 4.4
N=C=NCCc1ccccc1 + C = CCc1ccccc1 + CN=C=N: exchange of groups with methane, 6.3
N=C=NCCc1ccccc1 + ClCl = N=C=NCC(Cl)c1ccccc1 + Cl: chlorination of a saturated carbon, -29.1
FC(F)(F)c1ccc(C(F)(F)F)nn1 + ClCl = FC(F)(F)c1cc(Cl)c(C(F)(F)F)nn1 + Cl: chlorination of the aromatic ring, -24.7
FC(F)(F)c1ccc(C(F)(F)F)nn1 + O[N+](=O)[O-] = O=[N+]([O-])c1cc(C(F)(F)F)nnc1C(F)(F)F + O: nitration of the aromatic ring with nitric acid, -16.7
FC(F)(F)c1ccc(C(F)(F)F)nn1 + C = Cc1ccc(C(F)(F)F)nn1 + FC(F)F: exchange of groups with methane, -1.7
O=S(=O)(c1cnccn1)C1Cc2ccncc21 + ClCl = O=S(=O)(c1cnccn1)C1Cc2cc(Cl)ncc21 + Cl: chlorination of the aromatic ring, -30.4
O=S(=O)(c1cnccn1)C1Cc2ccncc21 + ClCl = O=S(=O)(c1cnccn1)C1(Cl)Cc2ccncc21 + Cl: chlorination of a saturated carbon, -26.5
O=S(=O)(c1cnccn1)C1Cc2ccncc21 + O[N+](=O)[O-] = O=[N+]([O-])c1nccnc1S(=O)(=O)C1Cc2ccncc21 + O: nitration of the aromatic ring with nitric acid, -18.7
O=S(=O)(c1cnccn1)C1Cc2ccncc21 + ClCl = O=S(=O)(c1cnccn1)C1c2cnccc2C1Cl + Cl: chlorination of a saturated carbon, -27.5
O=C(CBr)c1cccc(Br)c1 + CN = CN=C(CBr)c1cccc(Br)c1 + O: imine formation with methylamine, -1.9
O=C(CBr)c1cccc(Br)c1 + O[N+](=O)[O-] = O=C(CBr)c1ccc([N+](=O)[O-])c(Br)c1 + O: nitration of the aromatic ring with nitric acid, -22.1
O=C(CBr)c1cccc(Br)c1 + C = CBr + CC(=O)c1cccc(Br)c1: exchange of groups with methane, 0.1
O=C(CBr)c1cccc(Br)c1 + Cl = O=C(CCl)c1cccc(Br)c1 + Br: exchange of bromine for chlorine, 2.9
C=CC([SiH3])OC#N + Cl = N#COC([SiH3])CCCl: addition of hydrogen chloride to the C=C bond, -14.8
C=CC([SiH3])OC#N + O = N#COC([SiH3])CCO: addition of water to the C=C bond, -9.5
C=CC([SiH3])OC#N + BrBr = N#COC([SiH3])C(Br)CBr: addition of bromine to the C=C bond, -26.5
C=CC([SiH3])OC#N + O = C=CC([SiH3])OC(N)=O: addition of water to the C≡N bond, -41.5
C=CCC=C(C1CC1)N(C)C + O = CC(O)CC=C(C1CC1)N(C)C: addition of water to the C=C bond, -12.6
C=CCC=C(C1CC1)N(C)C + C=CC=C = CN(C)C(=CCC1CC=CCC1)C1CC1: Diels-Alder reaction with 1,3-butadiene, -39.2
C=CCC=C(C1CC1)N(C)C + [H][H] = C=CCCC(C1CC1)N(C)C: hydrogenation of the C=C bond, -24.0
C=CCC=C(C1CC1)N(C)C + BrBr = CN(C)C(=CCC(Br)CBr)C1CC1: addition of bromine to the C=C bond, -31.5
O=[N+]([O-])c1ccnc(S)c1 + 3 [H][H] = Nc1ccnc(S)c1 + 2 O: reduction of the nitro group with hydrogen, -115.2
O=[N+]([O-])c1ccnc(S)c1 + O[N+](=O)[O-] = O=[N+]([O-])c1cc(S)nc([N+](=O)[O-])c1 + O: nitration of the aromatic ring with nitric acid, -25.4
O=[N+]([O-])c1ccnc(S)c1 + O[N+](=O)[O-] = O=[N+]([O-])c1ccnc(S)c1[N+](=O)[O-] + O: nitration of the aromatic ring with nitric acid, -16.2
O=[N+]([O-])c1ccnc(S)c1 + ClCl = O=[N+]([O-])c1ccnc(S)c1Cl + Cl: chlorination of the aromatic ring, -22.0